Calculated geometry (isolated molecules, Å, at the energy minimum)

21
C8H11OP
C -0.0707 1.6639 -1.2729
C 0.7937 0.8022 -0.7125
H 0.5185 -1.8624 -1.3657
H -1.6349 -0.5996 -0.7710
H -2.8460 3.2986 0.5393
H 1.5935 0.3988 -1.3183
H 0.0433 1.9306 -2.3148
H -2.2789 -0.3468 0.8635
H 1.7983 -2.3359 -0.2266
O 3.1255 0.0557 0.6992
H -2.2343 -1.9756 0.1811
P -0.0625 -1.3329 0.9731
C -1.1409 2.2851 -0.5649
C 0.7210 -2.2881 -0.3832
C 2.1044 0.2137 1.3252
C -2.0484 2.8229 0.0247
C 0.7435 0.3569 0.7003
H 0.1417 1.0309 1.3160
C -1.7068 -1.0231 0.2308
H 0.3289 -3.3041 -0.3515
H 2.1113 0.2094 2.4282
SMILES: C#C/C=C\[C@H](C=O)P(C)C

31
C14H14FNO
O -3.8498 1.9827 -1.0743
N -1.7058 1.8123 -1.7773
H -3.4902 4.3702 -2.2506
C 2.2260 -3.3051 2.8353
C -3.1424 3.4906 -2.7868
C -1.3451 0.7566 -0.8387
H 4.2947 -2.8613 2.5521
C 2.9953 -1.5666 1.4012
C 1.3700 -0.1155 0.1035
H -3.9217 3.1973 -3.4864
C 3.2804 -2.6023 2.2875
H -2.3027 0.3258 -0.5363
C 1.6825 -1.2439 1.0717
C 0.9066 -3.0143 2.5319
H -1.2048 2.0919 0.9052
H 1.2393 -1.4070 -1.6810
H 0.1134 -3.5906 2.9844
C 0.5534 0.9509 0.7748
C 0.6442 -1.9790 1.6455
C -0.6583 1.3272 0.3672
H 2.3320 0.3188 -0.1902
C -2.9472 2.3700 -1.7955
H -2.2386 3.7370 -3.3395
H 0.9888 1.4051 1.6567
C 0.6972 -0.6493 -1.1283
H 3.8100 -1.0044 0.9635
F 2.4875 -4.3056 3.6932
H -0.3802 -1.7349 1.3962
H -0.9719 2.2333 -2.3188
C -0.5144 -0.2745 -1.5385
H -0.9480 -0.7154 -2.4277
SMILES: CC(=O)N[C@@H]1C=C[C@@H](c2ccc(F)cc2)C=C1

33
C11H19N3
C 0.9288 -0.3531 0.5120
H -0.8459 1.7226 0.5317
N -1.7717 0.1217 1.3870
C -0.1931 -0.0573 -0.4859
H -0.5302 0.6274 -2.4867
H 1.4398 0.5798 0.7952
H 0.4798 -0.7536 1.4206
H 2.0780 -2.0244 0.7027
C 1.5236 0.0311 -2.4397
H -0.6349 -1.0224 -0.7448
H -2.1728 1.7302 -1.5555
C -1.7252 0.5786 2.6567
H 0.5020 1.6826 -1.5442
H -3.2484 1.6072 -0.1617
H -3.0811 -2.3758 2.7656
H -2.3989 -0.3789 4.5249
C -1.2886 0.7858 0.1809
H 1.6295 0.5153 -3.4120
H -2.8886 0.1682 -1.1204
H 3.5973 -1.6681 -1.0589
C -2.4716 1.0936 -0.7262
H 2.7577 1.2293 -1.1642
N 1.8543 -1.3492 -0.0121
C 3.0827 -0.8271 -0.5913
H 3.6682 0.2855 -2.3126
H 3.7635 -0.4088 0.1640
C 0.2878 0.6290 -1.7653
C -2.2724 -0.4022 3.4581
C -2.6219 -1.4244 2.5604
C 2.8088 0.2480 -1.6418
N -2.3158 -1.1026 1.3041
H -1.3129 1.5454 2.8860
H 1.3726 -1.0333 -2.6265
SMILES: C[C@H]([C@H]1CCCCNC1)n1cccn1